Conformers of C=Cc1c(NO)cc(N)c2nc(F)[nH]c12 (calculated, isolated molecules, atoms numbered as in the SMILES, hydrogens last, ±0.1 kcal/mol)

conformer,shape,relative energy (kcal/mol)
1,C1-C2-C3-C4 149°; C3-C4-N5-O6 -168°; C4-N5-O6-H20 -120°; C7-C8-N9-H22 164°,0.00
2,C1-C2-C3-C4 -151°; C3-C4-N5-O6 73°; C4-N5-O6-H20 -120°; C7-C8-N9-H22 29°,0.83
3,C1-C2-C3-C4 -146°; C3-C4-N5-O6 -152°; C4-N5-O6-H20 -123°; C7-C8-N9-H22 -29°,1.03
4,C1-C2-C3-C4 148°; C3-C4-N5-O6 72°; C4-N5-O6-H20 -135°; C7-C8-N9-H22 28°,2.15
5,C1-C2-C3-C4 -77°; C3-C4-N5-O6 151°; C4-N5-O6-H20 123°; C7-C8-N9-H22 30°,2.92